**Conformers of CS(=O)(=O)C[C@@H](O)[C@H](O)[N+](=O)[O-] (computed, isolated molecules, atoms numbered as in the SMILES, hydrogens last, machine-learned potential, ±0.4 kJ/mol)**

conformer: shape | ΔE (kJ/mol)
- 1: C1-S2-C5-C6 -166°; S2-C5-C6-O7 73°; C5-C6-O7-H19 -55°; C5-C6-C8-O9 -65°; C6-C8-O9-H21 -55°; hydrogen bond O7-H···O4 1.98 Å | 0.00
- 2: C1-S2-C5-C6 -178°; S2-C5-C6-O7 155°; C5-C6-O7-H19 80°; C5-C6-C8-O9 76°; C6-C8-O9-H21 -52°; hydrogen bond O7-H···O12 2.02 Å; hydrogen bond O9-H···O3 1.80 Å | 1.81
- 3: C1-S2-C5-C6 -72°; S2-C5-C6-O7 161°; C5-C6-O7-H19 74°; C5-C6-C8-O9 -67°; C6-C8-O9-H21 -139°; hydrogen bond O9-H···O12 1.97 Å | 8.02
- 4: C1-S2-C5-C6 -72°; S2-C5-C6-O7 74°; C5-C6-O7-H19 72°; C5-C6-C8-O9 65°; C6-C8-O9-H21 -158°; hydrogen bond O7-H···O12 2.05 Å | 8.15
- 5: C1-S2-C5-C6 -177°; S2-C5-C6-O7 165°; C5-C6-O7-H19 74°; C5-C6-C8-O9 -66°; C6-C8-O9-H21 -140°; hydrogen bond O9-H···O11 1.97 Å | 8.54